Isomers (calculated, gas phase, 298.15 K)

**C7H13O5P (±1 kJ/mol)**

isomer	ΔH relative to the lowest isomer listed (kJ/mol)
COP(=O)(OC)OC/C=C\CC=O	0
COP(=O)(OC)OC/C=C/CC=O	0

**C14H25NOS (±1.1 kJ/mol)**

isomer	ΔH relative to the lowest isomer listed (kJ/mol)
CC[C@H]1CCCS[C@@H](C(=O)CN2CCCC2)C1	2
CC[C@H]1CCCS[C@H](C(=O)CN2CCCC2)C1	0

**C9H20N4O (±3 kJ/mol)**

isomer	ΔH relative to the lowest isomer listed (kJ/mol)
CC(C)[C@H]1CCNC[C@@H]1N(N)/C=N/O	120
NN[C@H]1CCOC[C@@H]2CNCN[C@H]2C1	64
N[C@H]1C[C@@H](OC[C@@H]2CCCCN2)NN1	0

**C6H15NO3SSi (±0.9 kJ/mol)**

isomer	ΔH relative to the lowest isomer listed (kJ/mol)
C[Si](C)(C)C/C(=N/O)S(C)(=O)=O	21
C[Si](C)(C)C/C(=N\O)S(C)(=O)=O	0

**C14H21N5O5 (±1.4 kJ/mol)**

isomer	ΔH relative to the lowest isomer listed (kJ/mol)
C=C(C)[C@]1(CO)CCO[C@H]([N+](=O)[O-])C[C@@H](CC(=O)c2nnn[nH]2)C1	22
C=C(C)[C@]1(CO)CCO[C@@H]([N+](=O)[O-])C[C@H](CC(=O)c2nnn[nH]2)C1	14
C=C(C)[C@]1(CO)CCO[C@@H]([N+](=O)[O-])C[C@@H](CC(=O)c2nnn[nH]2)C1	5
C=C(C)[C@]1(CO)CCO[C@H]([N+](=O)[O-])C[C@H](CC(=O)c2nnn[nH]2)C1	0

**C13H15F2O3P (±1.2 kJ/mol)**

isomer	ΔH relative to the lowest isomer listed (kJ/mol)
CC(=O)c1ccc(OCF)c(/C(=C\O)P(C)C)c1F	0
CC(=O)c1ccc(OCF)c(/C(=C/O)P(C)C)c1F	0

**C21H21N3 (±1.4 kJ/mol)**

isomer	ΔH relative to the lowest isomer listed (kJ/mol)
C(#C[C@H]1CCC[C@H]1NCc1cccc2ccccc12)c1c[nH]cn1	1
C(#C[C@H]1CCC[C@@H]1NCc1cccc2ccccc12)c1c[nH]cn1	0

**C10H14BN5O7S (±1.4 kJ/mol)**

isomer	ΔH relative to the lowest isomer listed (kJ/mol)
O=S(=O)(c1nnco1)[C@H]1C[C@H](OCc2nnno2)CC[C@@H]1B(O)O	9
O=S(=O)(c1nnco1)[C@H]1C[C@@H](OCc2nnno2)CC[C@H]1B(O)O	7
O=S(=O)(c1nnco1)[C@H]1C[C@H](OCc2nnno2)CC[C@H]1B(O)O	2
O=S(=O)(c1nnco1)[C@H]1C[C@@H](OCc2nnno2)CC[C@@H]1B(O)O	0